Calculated conformers (isolated molecules, atoms numbered as in the SMILES, hydrogens last, ±0.4 kJ/mol)

CN(C[N+](=O)[O-])[C@@H]1CCC[C@@H]1C(F)(F)F

| conformer | shape | ΔE (kJ/mol) |
| --- | --- | --- |
| 1 | C1-N2-C3-N4 69°; N2-C3-N4-O5 9°; C1-N2-C7-C8 -171°; C10-C11-C12-F13 175° | 0.00 |
| 2 | C1-N2-C3-N4 -67°; N2-C3-N4-O5 88°; C1-N2-C7-C8 -51°; C10-C11-C12-F13 -60° | 3.34 |
| 3 | C1-N2-C3-N4 -73°; N2-C3-N4-O5 171°; C1-N2-C7-C8 22°; C10-C11-C12-F13 73° | 5.62 |
| 4 | C1-N2-C3-N4 70°; N2-C3-N4-O5 117°; C1-N2-C7-C8 -82°; C10-C11-C12-F13 -53° | 14.06 |
| 5 | C1-N2-C3-N4 97°; N2-C3-N4-O5 97°; C1-N2-C7-C8 -166°; C10-C11-C12-F13 -59° | 19.02 |

CN(C[N+](=O)[O-])[C@@H]1CCC[C@H]1C(F)(F)F

| conformer | shape | ΔE (kJ/mol) |
| --- | --- | --- |
| 1 | C1-N2-C3-N4 -66°; N2-C3-N4-O5 -3°; C1-N2-C7-C8 -50°; C10-C11-C12-F13 55° | 0.00 |
| 2 | C1-N2-C3-N4 60°; N2-C3-N4-O5 71°; C1-N2-C7-C8 -177°; C10-C11-C12-F13 55° | 0.89 |
| 3 | C1-N2-C3-N4 -75°; N2-C3-N4-O5 -103°; C1-N2-C7-C8 -169°; C10-C11-C12-F13 56° | 4.28 |
| 4 | C1-N2-C3-N4 77°; N2-C3-N4-O5 -70°; C1-N2-C7-C8 -58°; C10-C11-C12-F13 -178° | 7.18 |
| 5 | C1-N2-C3-N4 95°; N2-C3-N4-O5 -90°; C1-N2-C7-C8 -55°; C10-C11-C12-F13 56° | 15.41 |